## Computed enthalpies of homolysis of C#CC(C)(C)CBr (isolated molecules, 298.15 K, from a machine-learned potential, ±0.4 kcal/mol)

| bond | radicals formed | enthalpy of homolysis (kcal/mol) |
| --- | --- | --- |
| C-Br | C#CC([CH2])(C)C + bromine atom, [Br] | 72.3 |
| C-C | C#C[C](C)CBr + methyl radical, [CH3] | 75.8 |
| C-C | C#C[C](C)C + [CH2]Br | 76.4 |
| C-H | C#CC(C)(C)[CH]Br + hydrogen atom, [H] | 100.1 |
| C-H | C#CC([CH2])(C)CBr + hydrogen atom, [H] | 103.5 |
| C-C | [C]#C + C[C](C)CBr | 116.9 |
| C-H | [C]#CC(C)(C)CBr + hydrogen atom, [H] | 133.2 |